Isomers (computed, isolated molecules, 298.15 K)

C14H17F2N3O (±0.3 kcal/mol):

| isomer | relative enthalpy (kcal/mol) |
| --- | --- |
| O=C(Nc1cccnc1)[C@@]1(C(F)F)C[C@H]2CCN[C@H]2C1 | 0.0 |
| O=C(Nc1cccnc1)[C@@]1(C(F)F)C[C@@H]2CCN[C@@H]2C1 | 3.0 |
| O=C(Nc1cccnc1)[C@@]1(C(F)F)C[C@H]2CCN[C@@H]2C1 | 12.7 |
| O=C(Nc1cccnc1)[C@@]1(C(F)F)C[C@@H]2CCN[C@H]2C1 | 12.9 |

C10H11NO2 (±0.6 kcal/mol):

| isomer | relative enthalpy (kcal/mol) |
| --- | --- |
| CCC(=O)C(=O)c1ccc(N)cc1 | 0.0 |
| CN(C)C(=O)C(=O)c1ccccc1 | 2.5 |
| O=C(O)N(c1ccccc1)C1CC1 | 6.2 |
| Cc1ccc(C(=O)C(=O)CN)cc1 | 7.0 |
| NCC(=O)C(=O)Cc1ccccc1 | 9.3 |

C8H18N2S2 (±0.2 kcal/mol):

| isomer | relative enthalpy (kcal/mol) |
| --- | --- |
| CS[C@@H]1CCCN[C@@H](SC)NC1 | 0.0 |
| CS[C@@H]1CCCN[C@H](SC)NC1 | 1.0 |